Computed reaction enthalpies from bond strengths (gas phase, 298.15 K, bond dissociation enthalpies in kJ/mol, ±2 kJ/mol)

NCNC(=O)C(N)C(F)(F)F + F (hydrogen fluoride) → NC(C(=O)NCF)C(F)(F)F + N (ammonia)
Broken: C-N in NCNC(=O)C(N)C(F)(F)F 345.7, F-H in F (hydrogen fluoride) 570.3
Formed: C-F in NC(C(=O)NCF)C(F)(F)F 453.7, N-H in N (ammonia) 448.6
ΔH = 916.0 - 902.3 = 13.7 kJ/mol

NCNC(=O)C(N)C(N)=O + C (methane) → CC(=O)C(N)C(=O)NCN + N (ammonia)
Broken: C-N in NCNC(=O)C(N)C(N)=O 444.8, C-H in C (methane) 438.0
Formed: C-C in CC(=O)C(N)C(=O)NCN 371.2, N-H in N (ammonia) 448.6
ΔH = 882.8 - 819.8 = 63.0 kJ/mol

NCNC(=O)C(N)N + C (methane) → CCN (ethylamine) + NC(=O)C(N)N
Broken: C-N in NCNC(=O)C(N)N 401.2, C-H in C (methane) 438.0
Formed: C-C in CCN (ethylamine) 345.1, N-H in NC(=O)C(N)N 482.5
ΔH = 839.2 - 827.6 = 11.6 kJ/mol

NCNC(=O)C(N)O + O (water) → NO (hydroxylamine) + NCNC(=O)CO
Broken: N-C in NCNC(=O)C(N)O 334.3, O-H in O (water) 496.4
Formed: N-O in NO (hydroxylamine) 265.9, C-H in NCNC(=O)CO 354.7
ΔH = 830.7 - 620.6 = 210.1 kJ/mol